## Geometry (calculated, gas phase, Å, at the energy minimum)

28
C7H14N4O3
H 0.31 -1.75 1.07
C -0.23 0.34 1.17
H 0.16 -1.09 2.71
C 1.20 0.83 0.98
N -0.56 0.63 -2.33
H -2.12 2.13 -0.09
O -2.34 2.74 0.62
C -0.37 -0.03 -1.23
O -0.95 0.41 -0.11
H -0.49 1.32 3.03
C 0.62 -1.20 -2.60
N 1.35 -2.12 -3.28
H -2.00 0.80 2.28
H 1.77 0.14 0.36
C -1.03 1.26 2.08
H 1.17 -2.18 -4.27
N 1.64 -3.35 -2.67
C -1.29 2.67 1.57
H -1.29 -1.43 1.75
O 0.10 -0.19 -3.29
C -0.26 -1.08 1.70
H 2.44 -3.21 -2.07
H 0.86 -3.61 -2.07
N 0.37 -1.19 -1.32
H 1.22 1.81 0.50
H -1.60 3.30 2.40
H -0.37 3.11 1.16
H 1.68 0.91 1.95

Structure: CC(C)(CCO)Oc1noc(NN)n1

47
C17H23N5OS
N 2.02 2.46 -3.12
H 4.65 -1.38 -1.39
H 3.99 -0.13 1.10
H 1.71 0.62 -3.78
C -1.44 -0.01 -0.66
C 2.04 0.76 0.95
H 2.61 2.87 0.57
H 2.65 3.18 -3.41
H -4.70 -0.99 -0.36
C 2.38 2.20 1.38
H 2.89 2.12 -1.24
H 3.25 2.17 2.05
H -5.41 -3.05 3.20
N -6.47 -1.20 0.67
C 0.80 1.56 -1.18
N -5.17 -1.43 0.42
C 3.28 0.08 0.30
C 1.80 0.02 2.27
N 2.50 1.24 -3.68
H -3.04 -3.48 0.65
H 1.72 -1.06 2.15
H 3.15 0.79 -3.04
H 2.41 -1.90 0.22
C 2.97 -1.22 -0.42
C -0.32 -0.04 0.20
C -3.13 -2.59 1.28
H -7.68 -1.82 2.24
S -0.69 -1.22 1.44
H 3.79 0.75 -0.39
C 1.94 2.44 -1.66
C -4.56 -2.17 1.37
C -5.53 -2.47 2.30
C -6.69 -1.84 1.81
C -2.22 -1.54 0.71
C -1.46 0.84 -1.77
H 2.35 -1.03 -1.30
O 4.15 -1.92 -0.78
H 2.65 0.21 2.92
H -2.32 0.87 -2.41
H 1.54 2.61 1.94
N -2.49 -0.85 -0.35
C -0.34 1.60 -2.01
H 1.77 3.47 -1.35
H 0.91 0.39 2.78
H -0.29 2.24 -2.87
H -2.78 -2.88 2.27
C 0.83 0.76 -0.01

Structure: CC(C)(CCO)c1c(CNN)ccc2nc(Cc3ccn[nH]3)sc12